Vibrations (calculated, isolated molecules, harmonic):

**C#CCc1nccc(S(C)(=O)=O)n1, C8H8N2O2S**

Frequencies (harmonic, cm-1): 11, 32, 76, 112, 148, 191, 204, 268, 281, 289, 313, 347, 397, 404, 459, 506, 541, 594, 647, 662, 680, 706, 789, 803, 866, 907, 946, 969, 978, 986, 1011, 1013, 1105, 1172, 1191, 1209, 1245, 1287, 1350, 1359, 1382, 1421, 1452, 1464, 1468, 1472, 1602, 1610, 2182, 3064, 3065, 3128, 3171, 3188, 3189, 3234, 3464
Zero-point energy: 95.2 kcal/mol
Entropy at 298.15 K (vibrations below 60 cm^-1 counted as 60): 464.7 J/(mol K)
Rotational constants (GHz): 1.187, 0.497, 0.397

**C#Cc1ccnc(-c2ccc(C#N)cc2)n1, C13H7N3**

Frequencies (harmonic, cm-1): 34, 55, 80, 127, 136, 139, 203, 246, 276, 341, 405, 406, 409, 482, 488, 540, 548, 555, 570, 654, 666, 668, 681, 713, 747, 784, 809, 858, 864, 880, 881, 994, 1004, 1006, 1008, 1039, 1105, 1122, 1126, 1196, 1214, 1218, 1259, 1309, 1325, 1346, 1409, 1437, 1471, 1547, 1590, 1602, 1624, 1658, 2176, 2280, 3182, 3206, 3207, 3225, 3226, 3229, 3459
Zero-point energy: 103.0 kcal/mol
Entropy at 298.15 K (vibrations below 60 cm^-1 counted as 60): 472.4 J/(mol K)
Rotational constants (GHz): 1.550, 0.250, 0.215

**C#Cc1ccnc(-c2ccc(C)cc2)n1, C13H10N2**

Frequencies (harmonic, cm-1): 22, 34, 67, 89, 130, 160, 172, 293, 297, 324, 347, 413, 428, 441, 488, 512, 565, 592, 648, 660, 663, 682, 720, 734, 802, 807, 847, 861, 866, 880, 986, 1001, 1003, 1005, 1009, 1039, 1064, 1104, 1121, 1130, 1199, 1211, 1243, 1257, 1311, 1332, 1348, 1410, 1417, 1439, 1468, 1497, 1501, 1556, 1591, 1606, 1628, 1662, 2174, 3039, 3106, 3129, 3174, 3175, 3176, 3216, 3217, 3227, 3461
Zero-point energy: 121.2 kcal/mol
Entropy at 298.15 K (vibrations below 60 cm^-1 counted as 60): 473.1 J/(mol K)
Rotational constants (GHz): 1.578, 0.311, 0.260

**C#Cc1ccnc(CCl)n1, C7H5ClN2**

Frequencies (harmonic, cm-1): 36, 99, 132, 138, 249, 339, 346, 454, 483, 542, 590, 665, 668, 678, 745, 765, 826, 868, 919, 973, 1008, 1009, 1112, 1171, 1216, 1265, 1285, 1336, 1422, 1471, 1484, 1591, 1617, 2176, 3117, 3185, 3192, 3227, 3460
Zero-point energy: 65.6 kcal/mol
Entropy at 298.15 K (vibrations below 60 cm^-1 counted as 60): 394.2 J/(mol K)
Rotational constants (GHz): 2.160, 0.696, 0.565